**Conformers, calculated (gas phase, atoms numbered as in the SMILES, hydrogens last, ±0.4 kJ/mol)**

COc1nc(O[C@@H]2C[C@@H]3CCCNC[C@@H]3O2)cc(C#N)c1O

{"conformer": "1", "shape": "C1-O2-C3-N4 0°; N4-C5-O6-C7 169°; C5-O6-C7-C8 -173°; C18-C21-O22-H41 -179°", "relative_energy_kj_per_mol": 0.00}
{"conformer": "2", "shape": "C1-O2-C3-N4 -2°; N4-C5-O6-C7 12°; C5-O6-C7-C8 -177°; C18-C21-O22-H41 180°", "relative_energy_kj_per_mol": 7.99}
{"conformer": "3", "shape": "C1-O2-C3-N4 0°; N4-C5-O6-C7 107°; C5-O6-C7-C8 -77°; C18-C21-O22-H41 -180°", "relative_energy_kj_per_mol": 17.88}

COc1nc(O[C@@H]2C[C@@H]3CCCNC[C@H]3O2)cc(C#N)c1O

{"conformer": "1", "shape": "C1-O2-C3-N4 -1°; N4-C5-O6-C7 12°; C5-O6-C7-C8 -175°; C18-C21-O22-H41 180°", "relative_energy_kj_per_mol": 0.00}
{"conformer": "2", "shape": "C1-O2-C3-N4 -1°; N4-C5-O6-C7 11°; C5-O6-C7-C8 -174°; C18-C21-O22-H41 180°", "relative_energy_kj_per_mol": 0.02}
{"conformer": "3", "shape": "C1-O2-C3-N4 1°; N4-C5-O6-C7 171°; C5-O6-C7-C8 -173°; C18-C21-O22-H41 -179°", "relative_energy_kj_per_mol": 1.96}
{"conformer": "4", "shape": "C1-O2-C3-N4 1°; N4-C5-O6-C7 167°; C5-O6-C7-C8 -171°; C18-C21-O22-H41 -179°", "relative_energy_kj_per_mol": 3.54}
{"conformer": "5", "shape": "C1-O2-C3-N4 -1°; N4-C5-O6-C7 9°; C5-O6-C7-C8 -172°; C18-C21-O22-H41 0°", "relative_energy_kj_per_mol": 5.82}

COc1nc(O[C@@H]2C[C@H]3CCCNC[C@@H]3O2)cc(C#N)c1O

{"conformer": "1", "shape": "C1-O2-C3-N4 -2°; N4-C5-O6-C7 14°; C5-O6-C7-C8 -179°; C18-C21-O22-H41 180°", "relative_energy_kj_per_mol": 0.00}
{"conformer": "2", "shape": "C1-O2-C3-N4 -2°; N4-C5-O6-C7 15°; C5-O6-C7-C8 -179°; C18-C21-O22-H41 180°", "relative_energy_kj_per_mol": 0.28}
{"conformer": "3", "shape": "C1-O2-C3-N4 -2°; N4-C5-O6-C7 16°; C5-O6-C7-C8 -179°; C18-C21-O22-H41 180°", "relative_energy_kj_per_mol": 0.88}
{"conformer": "4", "shape": "C1-O2-C3-N4 -1°; N4-C5-O6-C7 15°; C5-O6-C7-C8 -179°; C18-C21-O22-H41 0°", "relative_energy_kj_per_mol": 9.07}

COc1nc(O[C@@H]2C[C@H]3CCCNC[C@H]3O2)cc(C#N)c1O

{"conformer": "1", "shape": "C1-O2-C3-N4 -2°; N4-C5-O6-C7 16°; C5-O6-C7-C8 -177°; C18-C21-O22-H41 180°", "relative_energy_kj_per_mol": 0.00}
{"conformer": "2", "shape": "C1-O2-C3-N4 -2°; N4-C5-O6-C7 15°; C5-O6-C7-C8 -176°; C18-C21-O22-H41 180°", "relative_energy_kj_per_mol": 9.87}
{"conformer": "3", "shape": "C1-O2-C3-N4 -1°; N4-C5-O6-C7 5°; C5-O6-C7-C8 -172°; C18-C21-O22-H41 180°", "relative_energy_kj_per_mol": 13.89}
{"conformer": "4", "shape": "C1-O2-C3-N4 0°; N4-C5-O6-C7 171°; C5-O6-C7-C8 -176°; C18-C21-O22-H41 -179°", "relative_energy_kj_per_mol": 16.77}

NC(=O)[C@@H]1CCCC[C@H]1N

{"conformer": "1", "shape": "H11-N1-C2-O3 -8°; N1-C2-C4-C5 140°; C8-C9-N10-H23 -55°; C2 on C4 equatorial; N10 on C9 equatorial; hydrogen bond N1-H···N10 1.97 Å", "relative_energy_kj_per_mol": 0.00}
{"conformer": "2", "shape": "H11-N1-C2-O3 9°; N1-C2-C4-C5 -140°; C8-C9-N10-H23 -165°; C2 on C4 equatorial; N10 on C9 equatorial", "relative_energy_kj_per_mol": 2.16}
{"conformer": "3", "shape": "H11-N1-C2-O3 -4°; N1-C2-C4-C5 -93°; C8-C9-N10-H23 67°; C2 on C4 equatorial; N10 on C9 equatorial", "relative_energy_kj_per_mol": 5.27}
{"conformer": "4", "shape": "H11-N1-C2-O3 168°; N1-C2-C4-C5 62°; C8-C9-N10-H23 -178°; C2 on C4 equatorial; N10 on C9 equatorial", "relative_energy_kj_per_mol": 10.73}

Cc1ccc(CC(=S)OCB(O)O)cc1

{"conformer": "1", "shape": "C4-C5-C6-C7 -86°; C5-C6-C7-S8 -97°; C6-C7-O9-C10 -169°; C7-O9-C10-B11 73°; O9-C10-B11-O12 16°", "relative_energy_kj_per_mol": 0.00}
{"conformer": "2", "shape": "C4-C5-C6-C7 -78°; C5-C6-C7-S8 126°; C6-C7-O9-C10 174°; C7-O9-C10-B11 -156°; O9-C10-B11-O12 10°", "relative_energy_kj_per_mol": 3.86}
{"conformer": "3", "shape": "C4-C5-C6-C7 88°; C5-C6-C7-S8 99°; C6-C7-O9-C10 168°; C7-O9-C10-B11 -71°; O9-C10-B11-O12 164°", "relative_energy_kj_per_mol": 10.31}
{"conformer": "4", "shape": "C4-C5-C6-C7 90°; C5-C6-C7-S8 -98°; C6-C7-O9-C10 -168°; C7-O9-C10-B11 71°; O9-C10-B11-O12 -164°", "relative_energy_kj_per_mol": 10.36}
{"conformer": "5", "shape": "C4-C5-C6-C7 -90°; C5-C6-C7-S8 95°; C6-C7-O9-C10 175°; C7-O9-C10-B11 70°; O9-C10-B11-O12 -159°", "relative_energy_kj_per_mol": 19.11}